Conformers (calculated, isolated molecules, atoms numbered as in the SMILES, hydrogens last, from a machine-learned potential, ±0.1 kcal/mol)

**O=C(Oc1cccc2cccnc12)c1cocc1F**

| conformer | shape | relative energy (kcal/mol) |
| --- | --- | --- |
| 1 | O1-C2-O3-C4 11°; C2-O3-C4-C5 -113°; O1-C2-C14-C15 2° | 0.00 |
| 2 | O1-C2-O3-C4 -13°; C2-O3-C4-C5 113°; O1-C2-C14-C15 173° | 0.04 |
| 3 | O1-C2-O3-C4 -152°; C2-O3-C4-C5 -137°; O1-C2-C14-C15 -146° | 4.73 |
| 4 | O1-C2-O3-C4 -151°; C2-O3-C4-C5 -133°; O1-C2-C14-C15 39° | 4.83 |
| 5 | O1-C2-O3-C4 148°; C2-O3-C4-C5 -44°; O1-C2-C14-C15 -23° | 7.39 |

**CO[C@H](CCO)N1CCC[C@H](C(C)=O)[C@H]1C(=O)O**

| conformer | shape | relative energy (kcal/mol) |
| --- | --- | --- |
| 1 | C1-O2-C3-C4 -147°; O2-C3-C4-C5 56°; C3-C4-C5-O6 -80°; C4-C5-O6-H27 49°; O2-C3-N7-C8 -79°; C3 on N7 equatorial; C12 on C11 axial; C16 on C15 axial; hydrogen bond O6-H···O2 2.03 Å; hydrogen bond O18-H···O2 1.71 Å | 0.00 |
| 2 | C1-O2-C3-C4 -81°; O2-C3-C4-C5 -164°; C3-C4-C5-O6 -47°; C4-C5-O6-H27 87°; O2-C3-N7-C8 59°; C3 on N7 axial; C12 on C11 axial; C16 on C15 axial; hydrogen bond O6-H···O17 2.26 Å | 0.76 |
| 3 | C1-O2-C3-C4 -171°; O2-C3-C4-C5 65°; C3-C4-C5-O6 178°; C4-C5-O6-H27 -56°; O2-C3-N7-C8 73°; C3 on N7 equatorial; C12 on C11 axial; C16 on C15 axial | 1.86 |
| 4 | C1-O2-C3-C4 30°; O2-C3-C4-C5 179°; C3-C4-C5-O6 -55°; C4-C5-O6-H27 75°; O2-C3-N7-C8 62°; C3 on N7 equatorial; C12 on C11 equatorial; C16 on C15 equatorial; hydrogen bond O6-H···O17 2.05 Å | 2.75 |
| 5 | C1-O2-C3-C4 -86°; O2-C3-C4-C5 -175°; C3-C4-C5-O6 -175°; C4-C5-O6-H27 62°; O2-C3-N7-C8 61°; C3 on N7 equatorial; C12 on C11 equatorial; C16 on C15 equatorial | 3.25 |

**CO[C@H](CCO)N1CCC[C@H](C(C)=O)[C@@H]1C(=O)O**

| conformer | shape | relative energy (kcal/mol) |
| --- | --- | --- |
| 1 | C1-O2-C3-C4 -83°; O2-C3-C4-C5 -49°; C3-C4-C5-O6 -57°; C4-C5-O6-H27 53°; O2-C3-N7-C8 -67°; C3 on N7 equatorial; C12 on C11 equatorial; C16 on C15 axial; hydrogen bond O6-H···N7 2.11 Å; hydrogen bond O18-H···O14 1.64 Å | 0.00 |
| 2 | C1-O2-C3-C4 -86°; O2-C3-C4-C5 -59°; C3-C4-C5-O6 -70°; C4-C5-O6-H27 60°; O2-C3-N7-C8 -175°; C3 on N7 axial; C12 on C11 equatorial; C16 on C15 axial; hydrogen bond O6-H···N7 2.09 Å | 1.48 |
| 3 | C1-O2-C3-C4 -100°; O2-C3-C4-C5 57°; C3-C4-C5-O6 57°; C4-C5-O6-H27 66°; O2-C3-N7-C8 49°; C3 on N7 equatorial; C12 on C11 equatorial; C16 on C15 axial | 1.57 |
| 4 | C1-O2-C3-C4 -166°; O2-C3-C4-C5 178°; C3-C4-C5-O6 -59°; C4-C5-O6-H27 -66°; O2-C3-N7-C8 -144°; C3 on N7 equatorial; C12 on C11 equatorial; C16 on C15 axial | 1.63 |
| 5 | C1-O2-C3-C4 52°; O2-C3-C4-C5 167°; C3-C4-C5-O6 -60°; C4-C5-O6-H27 -67°; O2-C3-N7-C8 85°; C3 on N7 equatorial; C12 on C11 equatorial; C16 on C15 axial | 2.71 |

**CO[C@H](CCO)N1CCC[C@@H](C(C)=O)[C@@H]1C(=O)O**

| conformer | shape | relative energy (kcal/mol) |
| --- | --- | --- |
| 1 | C1-O2-C3-C4 -167°; O2-C3-C4-C5 64°; C3-C4-C5-O6 61°; C4-C5-O6-H27 -175°; O2-C3-N7-C8 65°; C3 on N7 equatorial; C12 on C11 equatorial; C16 on C15 equatorial | 0.00 |
| 2 | C1-O2-C3-C4 -162°; O2-C3-C4-C5 162°; C3-C4-C5-O6 155°; C4-C5-O6-H27 -77°; O2-C3-N7-C8 -139°; C3 on N7 equatorial; C12 on C11 axial; C16 on C15 axial; hydrogen bond O6-H···O17 2.25 Å | 0.28 |
| 3 | C1-O2-C3-C4 -81°; O2-C3-C4-C5 -176°; C3-C4-C5-O6 -169°; C4-C5-O6-H27 -178°; O2-C3-N7-C8 62°; C3 on N7 equatorial; C12 on C11 axial; C16 on C15 axial | 1.60 |
| 4 | C1-O2-C3-C4 -83°; O2-C3-C4-C5 157°; C3-C4-C5-O6 -63°; C4-C5-O6-H27 -73°; O2-C3-N7-C8 -78°; hydrogen bond O18-H···N7 1.87 Å | 2.37 |
| 5 | C1-O2-C3-C4 -93°; O2-C3-C4-C5 -62°; C3-C4-C5-O6 -70°; C4-C5-O6-H27 62°; O2-C3-N7-C8 -170°; hydrogen bond O6-H···N7 2.07 Å | 3.76 |